**Reaction enthalpies from bond strengths, computed (gas phase, 298.15 K, bond dissociation enthalpies in kJ/mol, ±2 kJ/mol)**

OCC[SiH2]CC1CO1 + Br (hydrogen bromide) → OCCBr + [SiH3]CC1CO1
Broken: C-Si in OCC[SiH2]CC1CO1 383.5, Br-H in Br (hydrogen bromide) 364.7
Formed: C-Br in OCCBr 302.7, Si-H in [SiH3]CC1CO1 386.9
ΔH = 748.2 - 689.6 = 58.6 kJ/mol

COCC(C)C(=O)O + OO (hydrogen peroxide) → COCC(C)O + O=C(O)O
Broken: C-C in COCC(C)C(=O)O 384.5, O-O in OO (hydrogen peroxide) 209.5
Formed: C-O in COCC(C)O 409.9, C-O in O=C(O)O 465.2
ΔH = 594.0 - 875.1 = -281.1 kJ/mol

COC(=O)C=CN(C)C + C (methane) → CCOC(=O)C=CN(C)C + [H][H] (hydrogen)
Broken: C-H in COC(=O)C=CN(C)C 411.2, C-H in C (methane) 438.0
Formed: C-C in CCOC(=O)C=CN(C)C 372.6, H-H in [H][H] (hydrogen) 435.4
ΔH = 849.2 - 808.0 = 41.2 kJ/mol

CSc1ccc(C(C)(C)C)cn1 + CCl (chloromethane) → C (methane) + CC(C)(C)c1ccc(SCCl)nc1
Broken: H-C in CSc1ccc(C(C)(C)C)cn1 395.3, C-Cl in CCl (chloromethane) 349.7
Formed: H-C in C (methane) 438.0, C-Cl in CC(C)(C)c1ccc(SCCl)nc1 315.5
ΔH = 745.0 - 753.5 = -8.5 kJ/mol